Bond dissociation enthalpy by substituent (calculated, isolated molecules, 298.15 K, ±2 kJ/mol)

substituent: molecule, product, bond dissociation enthalpy (kJ/mol)
acetoxy: CC(=O)OCC(O)CC(C)(C)C, CC(=O)OC[C](O)CC(C)(C)C + [H], 372
methylsulfonyloxy: CC(C)(C)CC(O)COS(C)(=O)=O, CC(C)(C)C[C](O)COS(C)(=O)=O + [H], 374
acetamido: CC(=O)NCC(O)CC(C)(C)C, CC(=O)NC[C](O)CC(C)(C)C + [H], 378
methylsulfonyl: CC(C)(C)CC(O)CS(C)(=O)=O, CC(C)(C)C[C](O)CS(C)(=O)=O + [H], 380
dimethylamino: CN(C)CC(O)CC(C)(C)C, CN(C)C[C](O)CC(C)(C)C + [H], 382
tert-butyl: CC(C)(C)CC(O)CC(C)(C)C, CC(C)(C)C[C](O)CC(C)(C)C + [H], 383
hydroxymethyl: CC(C)(C)CC(O)CCO, CC(C)(C)C[C](O)CCO + [H], 384
methylthio: CSCC(O)CC(C)(C)C, CSC[C](O)CC(C)(C)C + [H], 384
mercapto: CC(C)(C)CC(O)CS, CC(C)(C)C[C](O)CS + [H], 386
acetyl: CC(=O)CC(O)CC(C)(C)C, CC(=O)C[C](O)CC(C)(C)C + [H], 386
cyclopropyl: CC(C)(C)CC(O)CC1CC1, CC(C)(C)C[C](O)CC1CC1 + [H], 386
benzyl: CC(C)(C)CC(O)CCc1ccccc1, CC(C)(C)C[C](O)CCc1ccccc1 + [H], 387
carbamoyl: CC(C)(C)CC(O)CC(N)=O, CC(C)(C)C[C](O)CC(N)=O + [H], 387
ethyl: CCCC(O)CC(C)(C)C, CCC[C](O)CC(C)(C)C + [H], 387
trifluoromethyl: CC(C)(C)CC(O)CC(F)(F)F, CC(C)(C)C[C](O)CC(F)(F)F + [H], 387
vinyl: C=CCC(O)CC(C)(C)C, C=CC[C](O)CC(C)(C)C + [H], 388
carboxy: CC(C)(C)CC(O)CC(=O)O, CC(C)(C)C[C](O)CC(=O)O + [H], 388
H: CC(O)CC(C)(C)C, C[C](O)CC(C)(C)C + [H], 389
ethynyl: C#CCC(O)CC(C)(C)C, C#CC[C](O)CC(C)(C)C + [H], 391
cyano: CC(C)(C)CC(O)CC#N, CC(C)(C)C[C](O)CC#N + [H], 394

mercapto: O=C=C(S)Cc1ccncc1, O=C=[C]S + [CH2]c1ccncc1, 287
4-aminophenyl: Nc1ccc(C(=C=O)Cc2ccncc2)cc1, Nc1ccc([C]=C=O)cc1 + [CH2]c1ccncc1, 290
4-methylphenyl: Cc1ccc(C(=C=O)Cc2ccncc2)cc1, Cc1ccc([C]=C=O)cc1 + [CH2]c1ccncc1, 303
hydroxy: O=C=C(O)Cc1ccncc1, O=C=[C]O + [CH2]c1ccncc1, 303
chloro: O=C=C(Cl)Cc1ccncc1, O=C=[C]Cl + [CH2]c1ccncc1, 331
H: O=C=CCc1ccncc1, [CH]=C=O + [CH2]c1ccncc1, 336
propargyl: C#CCC(=C=O)Cc1ccncc1, C#CC[C]=C=O + [CH2]c1ccncc1, 338
acetyl: CC(=O)C(=C=O)Cc1ccncc1, CC(=O)[C]=C=O + [CH2]c1ccncc1, 356

methylthio: CCCOC(=O)C(O)SC, CCCOC(=O)C([O])SC + [H], 444
mercapto: CCCOC(=O)C(O)S, CCCOC(=O)C([O])S + [H], 449
acetyl: CCCOC(=O)C(O)C(C)=O, CCCOC(=O)C([O])C(C)=O + [H], 453
fluoro: CCCOC(=O)C(O)F, CCCOC(=O)C([O])F + [H], 454
tert-butyl: CCCOC(=O)C(O)C(C)(C)C, CCCOC(=O)C([O])C(C)(C)C + [H], 457
acetamido: CCCOC(=O)C(O)NC(C)=O, CCCOC(=O)C([O])NC(C)=O + [H], 457
amino: CCCOC(=O)C(N)O, CCCOC(=O)C(N)[O] + [H], 457
aminomethyl: CCCOC(=O)C(O)CN, CCCOC(=O)C([O])CN + [H], 457
benzyl: CCCOC(=O)C(O)Cc1ccccc1, CCCOC(=O)C([O])Cc1ccccc1 + [H], 459
formyl: CCCOC(=O)C(O)C=O, CCCOC(=O)C([O])C=O + [H], 460
methyl: CCCOC(=O)C(C)O, CCCOC(=O)C(C)[O] + [H], 461
dimethylamino: CCCOC(=O)C(O)N(C)C, CCCOC(=O)C([O])N(C)C + [H], 461
ethyl: CCCOC(=O)C(O)CC, CCCOC(=O)C([O])CC + [H], 462
chloro: CCCOC(=O)C(O)Cl, CCCOC(=O)C([O])Cl + [H], 463
vinyl: C=CC(O)C(=O)OCCC, C=CC([O])C(=O)OCCC + [H], 464
phenyl: CCCOC(=O)C(O)c1ccccc1, CCCOC(=O)C([O])c1ccccc1 + [H], 464
methoxycarbonyl: CCCOC(=O)C(O)C(=O)OC, CCCOC(=O)C([O])C(=O)OC + [H], 466
ethynyl: C#CC(O)C(=O)OCCC, C#CC([O])C(=O)OCCC + [H], 467
cyano: CCCOC(=O)C(O)C#N, CCCOC(=O)C([O])C#N + [H], 470
trifluoromethyl: CCCOC(=O)C(O)C(F)(F)F, CCCOC(=O)C([O])C(F)(F)F + [H], 473